Calculated positions (Å) and forces (eV/Å, ±0.009), distorted molecules. Atoms in the order of the SMILES, hydrogens last

## [O-]/[O+]=C/c1ccc(F)cc1

Energy above the relaxed shape: 0.122 eV

15
positions, forces
O 3.943 -0.543 -1.281 -0.869 0.054 0.287
O 2.556 -0.636 -1.101 0.951 -0.607 -0.872
C 2.014 0.112 -0.261 0.307 0.874 0.722
C 0.588 0.079 -0.068 0.512 -1.074 -0.695
C -0.215 -0.819 -0.775 0.022 -0.039 -0.458
C -1.579 -0.831 -0.557 -0.400 -1.002 -0.682
C -2.128 0.018 0.373 0.367 0.882 1.323
F -3.439 -0.006 0.625 -0.044 -0.116 -0.243
C -1.336 0.881 1.149 -0.479 -0.518 -0.776
C 0.026 0.877 0.885 -0.149 1.857 1.695
H 2.670 0.783 0.301 -0.183 -0.153 -0.150
H 0.243 -1.473 -1.515 -0.199 0.100 0.221
H -2.225 -1.547 -1.078 0.276 0.422 0.175
H -1.795 1.528 1.887 0.136 -0.153 -0.122
H 0.649 1.577 1.470 -0.247 -0.526 -0.426

## C=CC[C@@H](O)/C=C\CCl

Energy above the relaxed shape: 1.396 eV

20
positions, forces
C 0.561 3.026 -1.492 -0.501 -4.814 1.129
C 0.893 1.944 -0.667 -0.188 4.312 -1.316
C 0.448 0.610 -0.826 0.508 -5.689 -3.284
C -0.599 0.089 0.163 -0.338 2.763 0.578
O -1.808 0.863 0.064 1.733 3.686 -0.076
C -1.048 -1.245 -0.022 -1.444 -2.465 -2.275
C -0.618 -2.337 0.589 -1.857 -2.697 -1.778
C 0.290 -2.329 1.652 2.937 -1.043 3.444
Cl 2.040 -2.504 1.121 0.016 -0.086 -0.302
H -0.065 2.831 -2.361 0.148 0.123 0.131
H 0.779 3.990 -1.235 0.851 2.228 0.474
H 1.521 2.121 0.185 0.173 0.315 0.411
H 0.037 0.374 -1.927 0.699 0.763 2.251
H 1.346 -0.191 -0.735 -1.674 1.869 -0.095
H -0.192 0.238 1.156 0.220 -0.039 0.430
H -1.429 1.854 0.031 -1.591 -3.022 0.053
H -1.807 -1.408 -0.831 0.797 0.441 0.733
H -0.958 -3.401 0.279 0.303 2.124 0.309
H 0.367 -1.425 2.224 -0.409 0.467 0.121
H 0.226 -3.168 2.397 -0.382 0.763 -0.935

## FC(F)/C(=C\Cc1ccccc1)C1CC1

Energy above the relaxed shape: 3.745 eV

29
positions, forces
F -0.405 3.310 -2.181 1.227 -0.728 0.764
C -0.117 2.475 -1.092 -4.731 -1.759 -2.835
F -1.256 2.603 -0.349 -0.746 0.128 0.842
C -0.144 0.964 -1.531 -0.603 4.514 -2.087
C 0.752 0.200 -1.011 1.985 -4.325 -0.121
C 1.778 0.371 0.078 -0.142 3.151 -0.890
C 1.244 -0.240 1.293 1.851 -3.115 2.811
C 1.984 -1.350 1.857 2.198 -0.186 -2.131
C 1.682 -2.102 2.911 -3.552 -1.227 4.989
C 0.396 -1.775 3.679 3.640 2.380 -6.088
C -0.356 -0.762 3.189 0.161 2.703 -1.699
C 0.162 0.100 2.023 -1.128 -3.091 2.058
C -1.155 0.687 -2.649 1.224 -0.446 -1.593
C -2.522 0.249 -2.175 0.477 0.267 0.020
C -1.669 -0.764 -2.866 3.098 -0.703 6.262
H 0.578 2.887 -0.476 2.816 0.856 0.942
H 0.736 -0.861 -1.388 0.003 0.936 0.413
H 1.876 1.473 0.317 0.108 -0.973 -0.394
H 2.801 0.058 -0.250 -1.053 -0.198 0.468
H 2.909 -1.667 1.348 -0.375 0.419 -0.034
H 2.179 -2.975 3.482 -0.005 1.592 -1.920
H 0.165 -2.254 4.494 -1.288 -2.768 4.160
H -1.322 -0.460 3.664 1.020 -0.236 -0.529
H -0.454 0.767 1.557 -1.939 2.084 -0.429
H -1.061 1.291 -3.710 -0.254 -1.239 3.257
H -3.164 0.681 -2.926 -1.417 0.094 1.073
H -2.609 0.188 -1.023 -0.544 0.258 -2.414
H -1.182 -1.602 -2.122 -1.125 2.297 -1.638
H -1.785 -1.251 -3.736 -0.904 -0.683 -3.254